Calculated electron affinities of radicals (isolated molecules, 298.15 K, ±2 kJ/mol):

radical: anion | electron affinity (kJ/mol)
- CSCCC[CH]C(C)=O: CSCCC[CH-]C(C)=O | 181
- NC1SCCC[C]1S(N)(=O)=O: NC1SCCC[C-]1S(N)(=O)=O | 197
- [CH2]C(=O)CCCCSC: [CH2-]C(=O)CCCCSC | 201
- [CH2]C(=O)Oc1ccc(-c2ccccc2)[nH]1: [CH2-]C(=O)Oc1ccc(-c2ccccc2)[nH]1 | 244
- CC(=O)OC1=CC=C(c2ccccc2)[N]1: CC(=O)Oc1ccc(-c2ccccc2)[n-]1 | 245
- C=COC(=O)[CH]C(N)=O: C=COC(=O)[CH-]C(N)=O | 289
- C=COC(=O)CC([NH])=O: C=COC(=O)CC([NH-])=O | 312
- [C]#CCC=CC=CC(=O)O: [C-]#CCC=CC=CC(=O)O | 316
- C#CCC=CC=CC([O])=O: C#CCC=CC=CC(=O)[O-] | 337
- [NH]S(=O)(=O)C1CCCSC1N: [NH-]S(=O)(=O)C1CCCSC1N | 342